## Conformers (computed, gas phase, atoms numbered as in the SMILES, hydrogens last, ±0.1 kcal/mol)

### NC[C@@H]1C(=O)NC(=O)[C@@H]1CN

| conformer | shape | ΔE (kcal/mol) |
| --- | --- | --- |
| 1 | H12-N1-C2-C3 -156°; N1-C2-C3-C4 51°; C7-C9-C10-N11 -47°; C9-C10-N11-H21 -173°; hydrogen bond N1-H···N11 2.15 Å | 0.00 |
| 2 | H12-N1-C2-C3 69°; N1-C2-C3-C4 -172°; C7-C9-C10-N11 -53°; C9-C10-N11-H21 -163° | 0.64 |
| 3 | H12-N1-C2-C3 160°; N1-C2-C3-C4 54°; C7-C9-C10-N11 71°; C9-C10-N11-H21 179°; hydrogen bond N11-H···O8 2.30 Å | 0.71 |
| 4 | H12-N1-C2-C3 64°; N1-C2-C3-C4 -71°; C7-C9-C10-N11 66°; C9-C10-N11-H21 -52°; hydrogen bond N1-H···O5 2.30 Å | 1.42 |
| 5 | H12-N1-C2-C3 68°; N1-C2-C3-C4 -174°; C7-C9-C10-N11 66°; C9-C10-N11-H21 -49° | 1.66 |

### O=[N+]([O-])[C@@]12CCC[C@@H](S)[C@]1(Cl)CCOC2

| conformer | shape | ΔE (kcal/mol) |
| --- | --- | --- |
| 1 | O1-N2-C4-C5 47°; C7-C8-S9-H23 62°; N2 on C4 equatorial; C15 on C4 axial; S9 on C8 equatorial; Cl11 on C10 axial; C12 on C10 equatorial; N2 on C4 axial; C5 on C4 equatorial; C8 on C10 axial; Cl11 on C10 equatorial | 0.00 |
| 2 | O1-N2-C4-C5 -134°; C7-C8-S9-H23 -89°; N2 on C4 equatorial; C15 on C4 axial; S9 on C8 equatorial; Cl11 on C10 axial; C12 on C10 equatorial; N2 on C4 axial; C5 on C4 equatorial; C8 on C10 axial; Cl11 on C10 equatorial | 1.65 |
| 3 | O1-N2-C4-C5 -9°; C7-C8-S9-H23 60° | 2.24 |
| 4 | O1-N2-C4-C5 160°; C7-C8-S9-H23 50°; N2 on C4 axial; C15 on C4 equatorial; S9 on C8 axial; Cl11 on C10 equatorial; C12 on C10 axial; N2 on C4 equatorial; C5 on C4 axial; C8 on C10 equatorial; Cl11 on C10 axial | 3.29 |
| 5 | O1-N2-C4-C5 -10°; C7-C8-S9-H23 -94° | 3.90 |

### O=[N+]([O-])[C@@]12CCC[C@H](S)[C@@]1(Cl)CCOC2

| conformer | shape | ΔE (kcal/mol) |
| --- | --- | --- |
| 1 | O1-N2-C4-C5 58°; C7-C8-S9-H23 -59°; N2 on C4 axial; C15 on C4 equatorial; S9 on C8 equatorial; Cl11 on C10 axial; C12 on C10 equatorial; N2 on C4 axial; C5 on C4 equatorial; C8 on C10 equatorial; Cl11 on C10 axial | 0.00 |
| 2 | O1-N2-C4-C5 58°; C7-C8-S9-H23 146°; N2 on C4 axial; C15 on C4 equatorial; S9 on C8 equatorial; Cl11 on C10 axial; C12 on C10 equatorial; N2 on C4 axial; C5 on C4 equatorial; C8 on C10 equatorial; Cl11 on C10 axial | 1.35 |
| 3 | O1-N2-C4-C5 59°; C7-C8-S9-H23 111°; N2 on C4 axial; C15 on C4 equatorial; S9 on C8 equatorial; Cl11 on C10 axial; C12 on C10 equatorial; N2 on C4 axial; C5 on C4 equatorial; C8 on C10 equatorial; Cl11 on C10 axial | 1.44 |
| 4 | O1-N2-C4-C5 58°; C7-C8-S9-H23 -61° | 5.94 |
| 5 | O1-N2-C4-C5 54°; C7-C8-S9-H23 -62° | 6.94 |

### O=[N+]([O-])[C@@]12CCC[C@H](S)[C@]1(Cl)CCOC2

| conformer | shape | ΔE (kcal/mol) |
| --- | --- | --- |
| 1 | O1-N2-C4-C5 -74°; C7-C8-S9-H23 169°; N2 on C4 axial; C15 on C4 equatorial; S9 on C8 equatorial; Cl11 on C10 equatorial; C12 on C10 axial; N2 on C4 equatorial; C5 on C4 axial; C8 on C10 equatorial; Cl11 on C10 axial | 0.00 |
| 2 | O1-N2-C4-C5 101°; C7-C8-S9-H23 -42°; N2 on C4 axial; C15 on C4 equatorial; S9 on C8 equatorial; Cl11 on C10 equatorial; C12 on C10 axial; N2 on C4 equatorial; C5 on C4 axial; C8 on C10 equatorial; Cl11 on C10 axial | 0.69 |
| 3 | O1-N2-C4-C5 -76°; C7-C8-S9-H23 74°; N2 on C4 axial; C15 on C4 equatorial; S9 on C8 equatorial; Cl11 on C10 equatorial; C12 on C10 axial; N2 on C4 equatorial; C5 on C4 axial; C8 on C10 equatorial; Cl11 on C10 axial | 1.92 |

### CCCOC(=O)CCl

| conformer | shape | ΔE (kcal/mol) |
| --- | --- | --- |
| 1 | C1-C2-C3-O4 59°; C2-C3-O4-C5 81°; C3-O4-C5-O6 5°; O4-C5-C7-Cl8 72° | 0.00 |
| 2 | C1-C2-C3-O4 -63°; C2-C3-O4-C5 176°; C3-O4-C5-O6 3°; O4-C5-C7-Cl8 66° | 0.10 |
| 3 | C1-C2-C3-O4 64°; C2-C3-O4-C5 -179°; C3-O4-C5-O6 0°; O4-C5-C7-Cl8 180° | 0.15 |
| 4 | C1-C2-C3-O4 179°; C2-C3-O4-C5 84°; C3-O4-C5-O6 2°; O4-C5-C7-Cl8 -179° | 0.17 |
| 5 | C1-C2-C3-O4 180°; C2-C3-O4-C5 -180°; C3-O4-C5-O6 0°; O4-C5-C7-Cl8 -179° | 0.25 |

17
CCCOC(=O)CCl conformer 1, 0.00 kcal/mol
C 0.268 1.648 -1.396
C 1.259 0.943 -0.481
C 0.716 0.722 0.914
O -0.491 -0.071 0.881
C -0.315 -1.389 0.775
O 0.748 -1.953 0.792
C -1.640 -2.099 0.638
Cl -2.322 -1.780 -0.976
H -0.644 1.062 -1.505
H 0.693 1.798 -2.386
H -0.007 2.624 -0.995
H 2.172 1.535 -0.382
H 1.553 -0.019 -0.901
H 0.404 1.658 1.370
H 1.443 0.224 1.551
H -1.484 -3.167 0.731
H -2.352 -1.737 1.371

17
CCCOC(=O)CCl conformer 2, 0.10 kcal/mol
C -1.131 0.812 -1.854
C 0.083 -0.105 -1.894
C 0.228 -0.933 -0.640
O 0.449 -0.021 0.455
C 0.518 -0.590 1.658
O 0.463 -1.775 1.863
C 0.695 0.441 2.747
Cl -0.743 1.481 2.862
H -1.065 1.504 -1.017
H -2.048 0.233 -1.739
H -1.213 1.392 -2.770
H 0.994 0.477 -2.040
H 0.008 -0.797 -2.735
H -0.672 -1.511 -0.429
H 1.071 -1.620 -0.694
H 0.821 -0.068 3.694
H 1.545 1.081 2.531

17
CCCOC(=O)CCl conformer 3, 0.15 kcal/mol
C 0.867 -1.507 1.629
C 1.596 -0.330 0.997
C 1.063 0.026 -0.368
O -0.306 0.453 -0.206
C -0.934 0.777 -1.345
O -0.440 0.734 -2.436
C -2.348 1.200 -1.009
Cl -3.265 1.662 -2.438
H 1.305 -1.765 2.592
H 0.924 -2.387 0.989
H -0.183 -1.273 1.787
H 2.656 -0.563 0.880
H 1.534 0.546 1.644
H 1.079 -0.830 -1.042
H 1.624 0.835 -0.833
H -2.858 0.378 -0.514
H -2.313 2.044 -0.326

17
CCCOC(=O)CCl conformer 4, 0.17 kcal/mol
C -1.250 -2.412 -0.578
C -0.304 -1.222 -0.668
C -0.040 -0.644 0.705
O 0.874 0.469 0.638
C 0.321 1.656 0.346
O -0.848 1.849 0.169
C 1.426 2.688 0.282
Cl 0.819 4.301 -0.079
H -1.428 -2.842 -1.561
H -2.213 -2.113 -0.165
H -0.839 -3.194 0.060
H -0.735 -0.446 -1.300
H 0.645 -1.523 -1.113
H 0.455 -1.367 1.349
H -0.965 -0.312 1.173
H 1.947 2.713 1.234
H 2.134 2.399 -0.491